Geometry, calculated (gas phase, Å, at the energy minimum)

NC(=O)/C=C/c1cccc(CCO)c1, C11H13NO2:

Rotational constants (GHz): 1.573, 0.266, 0.243

27
NC(=O)/C=C/c1cccc(CCO)c1
H -3.48 0.40 -0.60
C 1.05 0.13 1.58
C -2.18 1.48 -1.93
C -0.92 0.76 -1.55
H -4.32 1.18 -1.95
H 3.60 -1.99 3.62
H -2.16 1.74 -2.99
C -0.21 0.01 -2.48
C 0.65 0.06 0.18
H -2.27 2.41 -1.36
H -2.67 -1.07 -2.21
H -1.02 1.35 0.51
O 1.71 0.44 4.31
H 2.25 -1.22 -0.50
C -3.42 0.63 -1.67
C -0.48 0.77 -0.23
H 2.60 -1.32 1.64
C 2.01 -0.59 2.18
C 2.28 -0.39 3.63
O -3.44 -0.55 -2.44
H 0.51 0.82 2.21
H 1.48 -1.27 -2.83
H -0.53 -0.01 -3.51
H 3.40 -1.18 5.13
C 1.36 -0.68 -0.78
N 3.25 -1.21 4.14
C 0.93 -0.70 -2.10

NC(=O)/C=C\c1cccc(CCO)c1, C11H13NO2:

Rotational constants (GHz): 0.871, 0.632, 0.399

27
NC(=O)/C=C\c1cccc(CCO)c1
C 0.40 2.64 -1.10
O -0.90 2.39 -0.59
C -2.18 -0.31 1.40
O -1.38 0.58 1.62
C -0.66 -2.27 0.97
C 2.56 -0.01 -0.64
H 1.09 2.89 -0.29
C 1.77 -1.83 0.73
H 1.96 -2.63 1.42
H 3.83 -1.29 0.52
H 0.22 1.21 -2.68
H -4.13 -0.77 0.89
H -0.84 1.85 0.21
C 0.96 1.47 -1.91
H 3.38 0.59 -1.01
H 0.30 3.51 -1.75
H -0.79 -0.30 -0.89
C 1.26 0.28 -1.05
H -2.59 -2.44 1.76
H -0.51 -3.34 1.09
H -3.78 0.90 1.13
C 0.22 -0.51 -0.56
C 2.82 -1.07 0.22
N -3.50 -0.06 1.21
H 1.86 1.80 -2.42
C 0.45 -1.53 0.36
C -1.83 -1.76 1.38